**Calculated dissociation curves of C[C@@H](N)CC=O and acetaldehyde (CC=O), C···O (gas phase, molecules kept rigid in the shapes that they have in contact, zero with the same shapes far apart, ±0.4 kJ/mol)**

distance (Å): energy (kJ/mol)
2.41: -10
2.61: -20
2.81: -22
3.01: -21
3.21: -18
3.51: -14
3.81: -11
4.31: -7
4.81: -5
5.81: -2
6.81: -1
8.81: -1